A relaxed molecule: calculated positions (nm); atoms in no particular order

{"atoms": ["C", "H", "N", "C", "C", "C", "C", "H", "H", "N", "O", "C", "O", "O", "H", "H", "C", "H", "O", "C", "C", "H", "C", "H", "H", "H"],
 "positions": [[-0.0088, -0.0375, 0.0769], [-0.3181, 0.1536, -0.0671], [0.3421, -0.1023, 0.3029], [0.1004, -0.1022, 0.0192], [-0.1669, 0.0907, -0.3471], [-0.1322, -0.011, -0.004], [0.2162, -0.1236, 0.0927], [0.302, -0.1733, 0.0505], [0.095, -0.135, -0.0837], [0.0129, -0.0991, -0.3186], [-0.2649, 0.0856, -0.2463], [-0.0015, 0.0057, 0.2092], [0.4357, -0.158, 0.2476], [-0.1156, 0.1157, -0.0684], [-0.0862, 0.0561, 0.2539], [-0.2205, -0.0069, 0.0606], [0.2201, -0.0796, 0.2241], [-0.2104, 0.2641, -0.1596], [0.3424, -0.064, 0.419], [-0.0647, -0.0143, -0.3307], [-0.2305, 0.1606, -0.1319], [0.121, 0.017, 0.387], [0.1132, -0.0152, 0.2844], [-0.117, 0.1878, -0.3497], [-0.1469, -0.0891, -0.0786], [-0.2171, 0.0744, -0.4422]]}

Bonds of each atom but hydrogen, with their lengths:
C1: C4 0.1394, C6 0.1499, C12 0.1394
N3: O13 0.1222, C17 0.1470, O19 0.1223
C4: C1 0.1394, C7 0.1388, H9 0.1081
C5: O11 0.1407, C20 0.1474, H24 0.1092, H26 0.1088
C6: C1 0.1499, O14 0.1431, H16 0.1095, H25 0.1090
C7: C4 0.1388, H8 0.1078, C17 0.1386
N10: C20 0.1156
O11: C5 0.1407, C21 0.1411
C12: C1 0.1394, H15 0.1082, C23 0.1387
O13: N3 0.1222
O14: C6 0.1431, C21 0.1387
C17: N3 0.1470, C7 0.1386, C23 0.1386
O19: N3 0.1223
C20: C5 0.1474, N10 0.1156
C21: H2 0.1092, O11 0.1411, O14 0.1387, H18 0.1090
C23: C12 0.1387, C17 0.1386, H22 0.1078

Double bond: N3=O13
Triple bond: N10#C20
Aromatic bonds: C1:C4, C1:C12, C4:C7, C7:C17, C12:C23, C17:C23

SMILES: N#CCOCOCc1ccc([N+](=O)[O-])cc1

Atoms in the order of the SMILES: N10, C20, C5, O11, C21, O14, C6, C1, C4, C7, C17, N3, O13, O19, C23, C12